**Deprotonation enthalpies of CC#CC(C)=O (computed, gas phase, 298.15 K, ±0.4 kcal/mol)**

| ion formed | atom | deprotonation enthalpy (kcal/mol) |
| --- | --- | --- |
| [CH2-]C(=O)C#CC | C | 363.5 |